# Computed bonds broken and formed (isolated molecules, 298.15 K, bond dissociation enthalpies in kJ/mol, machine-learned potential, ±1.9 kJ/mol)

NCC[SiH3] + OO → O + NC(O)C[SiH3]: ΔH -297 kJ/mol
  broken: H-C in NCC[SiH3] 381, O-O in OO 210
  formed: H-O in O 496, C-O in NC(O)C[SiH3] 392

O=C(O)CCC1CCC1 + S → SCC1CCC1 + CC(=O)O: ΔH 12 kJ/mol
  broken: C-C in O=C(O)CCC1CCC1 357, S-H in S 380
  formed: C-S in SCC1CCC1 312, C-H in CC(=O)O 413

O=C(O)CCC1CO1 + [H][H] → O=CO + CCC1CO1: ΔH -10 kJ/mol
  broken: C-C in O=C(O)CCC1CO1 393, H-H in [H][H] 435
  formed: C-H in O=CO 412, C-H in CCC1CO1 426

O=C(O)CCCCF + CCl → C + O=C(O)CC(Cl)CCF: ΔH -23 kJ/mol
  broken: H-C in O=C(O)CCCCF 419, C-Cl in CCl 350
  formed: H-C in C 438, C-Cl in O=C(O)CC(Cl)CCF 354

O=C(O)CCCCl + N → NCCCC(=O)O + Cl: ΔH 15 kJ/mol
  broken: C-Cl in O=C(O)CCCCl 359, N-H in N 449
  formed: C-N in NCCCC(=O)O 362, Cl-H in Cl 431

O=C(O)CCCl + S → SCCl + CC(=O)O: ΔH 23 kJ/mol
  broken: C-C in O=C(O)CCCl 353, S-H in S 380
  formed: C-S in SCCl 297, C-H in CC(=O)O 413

O=C(O)CCF + N → NC(=O)CCF + O: ΔH -5 kJ/mol
  broken: C-O in O=C(O)CCF 460, N-H in N 449
  formed: C-N in NC(=O)CCF 418, O-H in O 496

O=CCCC1CO1 + CCl → C + O=CCCC1(Cl)CO1: ΔH -31 kJ/mol
  broken: H-C in O=CCCC1CO1 431, C-Cl in CCl 350
  formed: H-C in C 438, C-Cl in O=CCCC1(Cl)CO1 374

O=CCCCC(=O)O + CCl → CC(CC=O)CC(=O)O + Cl: ΔH -34 kJ/mol
  broken: C-H in O=CCCCC(=O)O 420, C-Cl in CCl 350
  formed: C-C in CC(CC=O)CC(=O)O 373, H-Cl in Cl 431